Torsional energies, computed (gas phase, the rest relaxed at each angle, atoms numbered as in the SMILES, hydrogens last, machine-learned potential, ±0.004 eV)

**COC[C@@H]1C[C@@H]1C#N**

| C1-O2-C3-C4 angle (degrees) | relative energy (eV) |
| --- | --- |
| 0 | 0.257 |
| 60 | 0.094 |
| 120 | 0.132 |
| 180 | 0.000 |
| 240 | 0.081 |
| 300 | 0.035 |

**N#Cc1ccc([C@@H]2CCN2)cc1**

| C5-C6-C7-C8 angle (degrees) | relative energy (eV) |
| --- | --- |
| 0 | 0.120 |
| 60 | 0.014 |
| 120 | 0.031 |
| 180 | 0.121 |
| 240 | 0.016 |
| 300 | 0.031 |

**c1csc(-c2ccon2)c1**

| S3-C4-C5-C6 angle (degrees) | relative energy (eV) |
| --- | --- |
| 0 | 0.018 |
| 60 | 0.096 |
| 120 | 0.098 |
| 180 | 0.000 |
| 240 | 0.098 |
| 300 | 0.096 |

**CC1(c2ccc(C#N)cc2)OCCO1**

| C1-C2-C3-C4 angle (degrees) | relative energy (eV) |
| --- | --- |
| 0 | 0.151 |
| 60 | 0.033 |
| 120 | 0.031 |
| 180 | 0.151 |
| 240 | 0.031 |
| 300 | 0.033 |